Car cut from silicon carbide, C21H52Si20, heated, 1.5 ps at each temperature, calculated:

| temperature (K) | bonds left from before heating | pieces | outcome |
| --- | --- | --- | --- |
| 300 | 100% | 1 | holds its shape |
| 700 | 100% | 1 | bends but holds |
| 1100 | 100% | 1 | holds its shape |
| 1600 | 100% | 1 | holds its shape |
| 2200 | 100% | 1 | bends but holds |

* * *

Castle cut from silver chloride, Ag31Cl31:

Root-mean-square spreads of the atoms along three axes (Å): as cut 5.4 × 5.2 × 3.6, relaxed 4.5 × 3.4 × 2.2

Energy released: 20.4 eV, ±2%